**Tautomers, computed (isolated molecules, 298.15 K, machine-learned potential, ±0.4 kcal/mol)**

| tautomer A | tautomer B | ΔH (A to B) (kcal/mol) | ΔG (A to B) (kcal/mol) |
| --- | --- | --- | --- |
| CC(C)(C)CC(=O)O | CC(C)(C)C=C(O)O | 27.1 | 26.6 |